## Calculated conformers (gas phase, atoms numbered as in the SMILES, hydrogens last, ±0.4 kJ/mol)

### O=C(O)[C@H]1CC[C@H]2CCC[C@@]2(O[C@H]2Cc3ccoc32)C1

{"conformer": "1", "shape": "O1-C2-O3-H21 1°; O1-C2-C4-C5 -101°; C10-C11-O12-C13 54°; C11-O12-C13-C14 178°; C2 on C4 equatorial; C8 on C7 axial; C10 on C11 equatorial; O12 on C11 axial", "delta_e_kj_per_mol": 0.00}
{"conformer": "2", "shape": "O1-C2-O3-H21 1°; O1-C2-C4-C5 -105°; C10-C11-O12-C13 -47°; C11-O12-C13-C14 93°; C2 on C4 equatorial; C8 on C7 axial; C10 on C11 equatorial; O12 on C11 axial", "delta_e_kj_per_mol": 4.83}
{"conformer": "3", "shape": "O1-C2-O3-H21 -1°; O1-C2-C4-C5 -159°; C10-C11-O12-C13 57°; C11-O12-C13-C14 169°; C2 on C4 axial; C8 on C7 equatorial; C10 on C11 axial; O12 on C11 equatorial", "delta_e_kj_per_mol": 6.85}
{"conformer": "4", "shape": "O1-C2-O3-H21 -1°; O1-C2-C4-C5 -20°; C10-C11-O12-C13 53°; C11-O12-C13-C14 170°", "delta_e_kj_per_mol": 9.28}
{"conformer": "5", "shape": "O1-C2-O3-H21 1°; O1-C2-C4-C5 -114°; C10-C11-O12-C13 53°; C11-O12-C13-C14 170°", "delta_e_kj_per_mol": 9.77}

### O=C(O)[C@H]1CC[C@@H]2CCC[C@]2(O[C@H]2Cc3ccoc32)C1

{"conformer": "1", "shape": "O1-C2-O3-H21 0°; O1-C2-C4-C5 121°; C10-C11-O12-C13 164°; C11-O12-C13-C14 170°; C2 on C4 equatorial; C8 on C7 equatorial; C10 on C11 axial; O12 on C11 equatorial", "delta_e_kj_per_mol": 0.00}
{"conformer": "2", "shape": "O1-C2-O3-H21 1°; O1-C2-C4-C5 -100°; C10-C11-O12-C13 -74°; C11-O12-C13-C14 173°; C2 on C4 equatorial; C8 on C7 equatorial; C10 on C11 axial; O12 on C11 equatorial", "delta_e_kj_per_mol": 0.10}
{"conformer": "3", "shape": "O1-C2-O3-H21 1°; O1-C2-C4-C5 -101°; C10-C11-O12-C13 -179°; C11-O12-C13-C14 99°; C2 on C4 equatorial; C8 on C7 equatorial; C10 on C11 axial; O12 on C11 equatorial", "delta_e_kj_per_mol": 0.71}
{"conformer": "4", "shape": "O1-C2-O3-H21 -1°; O1-C2-C4-C5 -15°; C10-C11-O12-C13 -58°; C11-O12-C13-C14 98°; C2 on C4 equatorial; C8 on C7 equatorial; C10 on C11 axial; O12 on C11 equatorial", "delta_e_kj_per_mol": 1.29}
{"conformer": "5", "shape": "O1-C2-O3-H21 1°; O1-C2-C4-C5 123°; C10-C11-O12-C13 -49°; C11-O12-C13-C14 -164°; C2 on C4 equatorial; C8 on C7 equatorial; C10 on C11 axial; O12 on C11 equatorial", "delta_e_kj_per_mol": 3.56}

### CC(C)(C)[C@]12O[C@H]1CCC[C@H]2O

{"conformer": "1", "shape": "C1-C2-C5-O6 160°; C10-C11-O12-H30 90°; hydrogen bond O12-H···O6 2.07 Å", "delta_e_kj_per_mol": 0.00}
{"conformer": "2", "shape": "C1-C2-C5-O6 27°; C10-C11-O12-H30 69°", "delta_e_kj_per_mol": 13.41}
{"conformer": "3", "shape": "C1-C2-C5-O6 -58°; C10-C11-O12-H30 -43°", "delta_e_kj_per_mol": 18.30}
{"conformer": "4", "shape": "C1-C2-C5-O6 -55°; C10-C11-O12-H30 -165°", "delta_e_kj_per_mol": 23.84}
{"conformer": "5", "shape": "C1-C2-C5-O6 176°; C10-C11-O12-H30 51°", "delta_e_kj_per_mol": 29.20}

### C=CCN(CC(C)C)[C@H]1NCc2nn(C(N)=O)cc2[C@H]1N

{"conformer": "1", "shape": "C1-C2-C3-N4 -125°; C2-C3-N4-C5 72°; C3-N4-C5-C6 -134°; N4-C5-C6-C7 59°; C3-N4-C9-N10 52°", "delta_e_kj_per_mol": 0.00}
{"conformer": "2", "shape": "C1-C2-C3-N4 -116°; C2-C3-N4-C5 70°; C3-N4-C5-C6 102°; N4-C5-C6-C7 -61°; C3-N4-C9-N10 -176°", "delta_e_kj_per_mol": 8.99}
{"conformer": "3", "shape": "C1-C2-C3-N4 -126°; C2-C3-N4-C5 -157°; C3-N4-C5-C6 82°; N4-C5-C6-C7 62°; C3-N4-C9-N10 84°", "delta_e_kj_per_mol": 12.96}
{"conformer": "4", "shape": "C1-C2-C3-N4 134°; C2-C3-N4-C5 -72°; C3-N4-C5-C6 85°; N4-C5-C6-C7 60°; C3-N4-C9-N10 89°", "delta_e_kj_per_mol": 19.88}
{"conformer": "5", "shape": "C1-C2-C3-N4 -131°; C2-C3-N4-C5 -68°; C3-N4-C5-C6 -156°; N4-C5-C6-C7 55°; C3-N4-C9-N10 -67°", "delta_e_kj_per_mol": 21.41}

### C=CCN(CC(C)C)[C@H]1NCc2nn(C(N)=O)cc2[C@@H]1N

{"conformer": "1", "shape": "C1-C2-C3-N4 -129°; C2-C3-N4-C5 -70°; C3-N4-C5-C6 -138°; N4-C5-C6-C7 -172°; C3-N4-C9-N10 -68°", "delta_e_kj_per_mol": 0.00}
{"conformer": "2", "shape": "C1-C2-C3-N4 13°; C2-C3-N4-C5 79°; C3-N4-C5-C6 -135°; N4-C5-C6-C7 -59°; C3-N4-C9-N10 -53°", "delta_e_kj_per_mol": 3.46}
{"conformer": "3", "shape": "C1-C2-C3-N4 3°; C2-C3-N4-C5 -152°; C3-N4-C5-C6 93°; N4-C5-C6-C7 -63°; C3-N4-C9-N10 71°", "delta_e_kj_per_mol": 7.13}
{"conformer": "4", "shape": "C1-C2-C3-N4 -13°; C2-C3-N4-C5 151°; C3-N4-C5-C6 -157°; N4-C5-C6-C7 -174°; C3-N4-C9-N10 140°", "delta_e_kj_per_mol": 12.47}
{"conformer": "5", "shape": "C1-C2-C3-N4 -5°; C2-C3-N4-C5 138°; C3-N4-C5-C6 -88°; N4-C5-C6-C7 -63°; C3-N4-C9-N10 148°", "delta_e_kj_per_mol": 12.78}

### C/C=N/C(=O)CC

{"conformer": "1", "shape": "C2-N3-C4-O5 -48°; N3-C4-C6-C7 -176°", "delta_e_kj_per_mol": 0.00}
{"conformer": "2", "shape": "C2-N3-C4-O5 -48°; N3-C4-C6-C7 -55°", "delta_e_kj_per_mol": 3.57}